**Geometry and vibrations (computed, isolated molecules, Å, at the energy minimum)**

**O=C(Cc1cncc2ccccc12)O[C@@H]1C[C@@H]2CCN[C@@H]2C1, C18H20N2O2**

Frequencies (harmonic, cm-1): 9, 25, 33, 52, 82, 90, 109, 135, 172, 176, 225, 257, 280, 291, 342, 414, 420, 423, 437, 467, 478, 492, 523, 526, 551, 562, 581, 594, 650, 662, 690, 720, 764, 785, 795, 804, 807, 826, 877, 880, 898, 917, 919, 922, 935, 942, 962, 965, 974, 984, 1007, 1009, 1014, 1039, 1047, 1059, 1073, 1087, 1111, 1128, 1149, 1152, 1167, 1172, 1181, 1193, 1221, 1228, 1238, 1251, 1269, 1275, 1284, 1289, 1302, 1310, 1317, 1334, 1341, 1354, 1361, 1369, 1372, 1383, 1410, 1413, 1423, 1442, 1456, 1480, 1490, 1492, 1492, 1507, 1528, 1546, 1617, 1630, 1670, 1783, 2955, 3032, 3039, 3062, 3063, 3071, 3075, 3087, 3098, 3115, 3119, 3126, 3129, 3146, 3172, 3178, 3188, 3202, 3209, 3537
Zero-point energy: 930 kJ/mol
Entropy at 298.15 K (vibrations below 60 cm^-1 counted as 60): 570.9 J/(mol K)
Rotational constants (GHz): 0.632, 0.130, 0.123

42
O=C(Cc1cncc2ccccc12)O[C@@H]1C[C@@H]2CCN[C@@H]2C1
O 0.918 2.091 0.615
C 0.808 1.355 -0.333
C 1.851 1.174 -1.415
C 2.490 -0.188 -1.360
C 2.193 -1.130 -2.312
N 2.710 -2.387 -2.349
C 3.556 -2.711 -1.402
C 3.955 -1.838 -0.358
C 4.878 -2.241 0.635
C 5.239 -1.372 1.632
C 4.685 -0.074 1.672
C 3.787 0.341 0.720
C 3.404 -0.536 -0.325
O -0.255 0.573 -0.563
C -1.295 0.618 0.428
C -2.222 -0.567 0.239
C -3.478 -0.176 1.030
C -4.795 -0.550 0.337
C -5.106 0.693 -0.485
N -4.766 1.757 0.457
C -3.483 1.386 1.058
C -2.222 1.813 0.284
H 2.589 1.963 -1.290
H 1.364 1.299 -2.381
H 1.499 -0.890 -3.108
H 3.968 -3.714 -1.433
H 5.291 -3.240 0.593
H 5.945 -1.676 2.391
H 4.971 0.601 2.466
H 3.358 1.332 0.778
H -0.827 0.611 1.414
H -1.785 -1.510 0.559
H -2.455 -0.646 -0.826
H -3.429 -0.582 2.038
H -4.707 -1.452 -0.266
H -5.584 -0.696 1.073
H -6.150 0.764 -0.784
H -4.489 0.705 -1.395
H -4.725 2.667 0.018
H -3.439 1.768 2.077
H -1.784 2.740 0.645
H -2.462 1.927 -0.778

**O=C(Cc1cncc2ccccc12)O[C@@H]1C[C@@H]2CCN[C@H]2C1, C18H20N2O2**

Frequencies (harmonic, cm-1): 6, 15, 39, 51, 76, 93, 98, 130, 169, 181, 216, 244, 265, 293, 332, 347, 411, 423, 437, 458, 470, 501, 524, 526, 547, 587, 596, 612, 639, 649, 667, 713, 764, 773, 803, 810, 812, 843, 855, 878, 881, 898, 917, 923, 924, 946, 958, 962, 966, 985, 998, 1008, 1020, 1034, 1040, 1058, 1081, 1100, 1128, 1146, 1155, 1162, 1168, 1178, 1187, 1191, 1195, 1234, 1245, 1251, 1266, 1283, 1289, 1295, 1305, 1309, 1315, 1328, 1333, 1346, 1371, 1381, 1392, 1409, 1412, 1424, 1428, 1438, 1455, 1475, 1488, 1490, 1495, 1504, 1531, 1546, 1617, 1631, 1670, 1782, 2926, 3013, 3037, 3049, 3051, 3061, 3065, 3077, 3105, 3114, 3123, 3125, 3129, 3147, 3171, 3178, 3187, 3199, 3208, 3553
Zero-point energy: 929 kJ/mol
Entropy at 298.15 K (vibrations below 60 cm^-1 counted as 60): 573.1 J/(mol K)
Rotational constants (GHz): 0.385, 0.211, 0.189

42
O=C(Cc1cncc2ccccc12)O[C@@H]1C[C@@H]2CCN[C@H]2C1
O 3.028 -1.164 -0.653
C 2.184 -0.637 -1.335
C 1.539 -1.265 -2.553
C 0.040 -1.309 -2.444
C -0.742 -0.566 -3.291
N -2.100 -0.523 -3.260
C -2.698 -1.246 -2.345
C -2.018 -2.060 -1.404
C -2.715 -2.819 -0.436
C -2.024 -3.590 0.463
C -0.613 -3.629 0.422
C 0.087 -2.903 -0.510
C -0.604 -2.097 -1.449
O 1.682 0.579 -1.105
C 2.137 1.222 0.110
C 1.512 0.529 1.356
C 0.799 1.676 2.052
C -0.459 1.600 2.896
C -1.001 3.048 2.753
N -0.308 3.642 1.571
C 0.324 2.525 0.894
C 1.591 2.664 0.071
H 1.966 -2.260 -2.666
H 1.816 -0.671 -3.425
H -0.276 0.047 -4.053
H -3.782 -1.209 -2.320
H -3.796 -2.781 -0.420
H -2.554 -4.171 1.204
H -0.078 -4.239 1.135
H 1.168 -2.942 -0.520
H 3.224 1.179 0.116
H 0.797 -0.225 1.017
H 2.265 0.028 1.959
H 1.538 2.281 2.590
H -1.155 0.881 2.461
H -0.294 1.329 3.937
H -0.765 3.639 3.637
H -2.085 3.050 2.633
H -0.968 4.124 0.978
H -0.394 1.925 0.311
H 1.454 2.997 -0.955
H 2.280 3.341 0.576

**O=C(Cc1cnccn1)c1ccccc1, C12H10N2O**

Frequencies (harmonic, cm-1): 20, 38, 61, 90, 150, 176, 228, 312, 387, 409, 415, 428, 463, 488, 554, 612, 624, 639, 701, 720, 745, 776, 808, 850, 869, 887, 946, 962, 966, 992, 1003, 1016, 1017, 1035, 1037, 1055, 1077, 1106, 1145, 1176, 1196, 1202, 1210, 1254, 1304, 1309, 1333, 1340, 1360, 1434, 1482, 1485, 1510, 1532, 1580, 1623, 1630, 1648, 1734, 3081, 3145, 3179, 3180, 3184, 3194, 3198, 3201, 3208, 3213
Zero-point energy: 514 kJ/mol
Entropy at 298.15 K (vibrations below 60 cm^-1 counted as 60): 457.4 J/(mol K)
Rotational constants (GHz): 1.156, 0.390, 0.333

25
O=C(Cc1cnccn1)c1ccccc1
O 1.544 1.390 -1.786
C 1.217 0.461 -1.074
C 0.595 -0.782 -1.698
C -0.906 -0.733 -1.597
C -1.637 0.216 -2.320
N -2.962 0.300 -2.252
C -3.562 -0.580 -1.447
C -2.845 -1.524 -0.727
N -1.514 -1.606 -0.794
C 1.382 0.524 0.405
C 0.914 -0.483 1.250
C 1.082 -0.369 2.626
C 1.722 0.742 3.161
C 2.192 1.749 2.320
C 2.019 1.643 0.949
H 0.947 -1.692 -1.219
H 0.899 -0.781 -2.743
H -1.126 0.921 -2.964
H -4.640 -0.529 -1.377
H -3.348 -2.230 -0.081
H 0.399 -1.344 0.847
H 0.712 -1.148 3.278
H 1.855 0.826 4.230
H 2.690 2.614 2.736
H 2.370 2.413 0.277

**O=C(Cc1cncnn1)Oc1ccccc1, C11H9N3O2**

Frequencies (harmonic, cm-1): 18, 25, 46, 61, 78, 127, 214, 241, 278, 322, 383, 394, 417, 454, 503, 541, 579, 623, 640, 672, 700, 731, 774, 794, 823, 841, 870, 914, 922, 956, 965, 982, 1002, 1004, 1021, 1041, 1045, 1086, 1096, 1149, 1171, 1173, 1185, 1205, 1234, 1237, 1305, 1324, 1349, 1375, 1422, 1447, 1458, 1492, 1530, 1565, 1617, 1644, 1650, 1813, 3055, 3132, 3189, 3189, 3198, 3207, 3210, 3215, 3221
Zero-point energy: 491 kJ/mol
Entropy at 298.15 K (vibrations below 60 cm^-1 counted as 60): 484.0 J/(mol K)
Rotational constants (GHz): 1.970, 0.213, 0.210

25
O=C(Cc1cncnn1)Oc1ccccc1
O -0.428 0.625 0.622
C -0.214 -0.450 0.138
C -0.604 -1.780 0.739
C -0.959 -1.676 2.189
C -1.998 -0.861 2.660
N -2.283 -0.801 3.946
C -1.501 -1.564 4.723
N -0.507 -2.348 4.332
N -0.231 -2.403 3.026
O 0.389 -0.656 -1.055
C 0.781 0.463 -1.795
C 1.696 1.372 -1.288
C 2.105 2.425 -2.098
C 1.609 2.555 -3.391
C 0.695 1.630 -3.880
C 0.273 0.575 -3.078
H 0.210 -2.490 0.616
H -1.450 -2.153 0.157
H -2.587 -0.258 1.982
H -1.693 -1.547 5.787
H 2.072 1.260 -0.283
H 2.814 3.144 -1.715
H 1.936 3.375 -4.014
H 0.308 1.724 -4.884
H -0.433 -0.160 -3.436